# Torsional energies, calculated (isolated molecules, the rest relaxed at each angle, atoms numbered as in the SMILES, hydrogens last, from a machine-learned potential, ±0.1 kcal/mol)

## C[C@@H](Cl)C(F)F

| C1-C2-C4-F5 angle (degrees) | relative energy (kcal/mol) |
| --- | --- |
| -165 | 1.3 |
| -150 | 3.3 |
| -135 | 5.1 |
| -120 | 5.8 |
| -105 | 4.9 |
| -90 | 3.2 |
| -75 | 1.7 |
| -60 | 1.2 |
| -45 | 2.1 |
| -30 | 4.0 |
| -15 | 6.1 |
| 0 | 7.0 |
| 15 | 5.9 |
| 30 | 3.5 |
| 45 | 1.2 |
| 60 | 0.0 |
| 75 | 0.1 |
| 90 | 1.3 |
| 105 | 2.8 |
| 120 | 3.4 |
| 135 | 2.8 |
| 150 | 1.4 |
| 165 | 0.3 |
| 180 | 0.1 |

## CO/C=C/[Si](C)(C)C

| C3-C4-Si5-C6 angle (degrees) | relative energy (kcal/mol) |
| --- | --- |
| -165 | 1.1 |
| -150 | 0.6 |
| -135 | 0.2 |
| -120 | 0.0 |
| -105 | 0.2 |
| -90 | 0.7 |
| -75 | 1.1 |
| -60 | 1.3 |
| -45 | 1.1 |
| -30 | 0.7 |
| -15 | 0.2 |
| 0 | 0.0 |
| 15 | 0.2 |
| 30 | 0.7 |
| 45 | 1.1 |
| 60 | 1.3 |
| 75 | 1.1 |
| 90 | 0.7 |
| 105 | 0.2 |
| 120 | 0.0 |
| 135 | 0.2 |
| 150 | 0.6 |
| 165 | 1.1 |
| 180 | 1.3 |

## ClCC1C=CCC=C1

| Cl1-C2-C3-C4 angle (degrees) | relative energy (kcal/mol) |
| --- | --- |
| -165 | 0.1 |
| -150 | 1.2 |
| -135 | 2.7 |
| -120 | 3.6 |
| -105 | 3.1 |
| -90 | 1.6 |
| -75 | 0.3 |
| -60 | 0.0 |
| -45 | 1.1 |
| -30 | 3.1 |
| -15 | 5.1 |
| 0 | 6.1 |
| 15 | 5.1 |
| 30 | 3.1 |
| 45 | 1.1 |
| 60 | 0.0 |
| 75 | 0.3 |
| 90 | 1.6 |
| 105 | 3.1 |
| 120 | 3.6 |
| 135 | 2.7 |
| 150 | 1.2 |
| 165 | 0.1 |
| 180 | 0.2 |

## Cc1ccc(CC(=O)Cl)cc1

| C5-C6-C7-O8 angle (degrees) | relative energy (kcal/mol) |
| --- | --- |
| -165 | 1.7 |
| -150 | 1.2 |
| -135 | 0.6 |
| -120 | 0.2 |
| -105 | 0.0 |
| -90 | 0.2 |
| -75 | 0.8 |
| -60 | 1.2 |
| -45 | 1.2 |
| -30 | 0.8 |
| -15 | 0.4 |
| 0 | 0.3 |
| 15 | 0.4 |
| 30 | 0.8 |
| 45 | 1.2 |
| 60 | 1.2 |
| 75 | 0.8 |
| 90 | 0.2 |
| 105 | 0.0 |
| 120 | 0.2 |
| 135 | 0.6 |
| 150 | 1.2 |
| 165 | 1.7 |
| 180 | 1.9 |

## N=CCc1ccc(Cl)cc1

| N1-C2-C3-C4 angle (degrees) | relative energy (kcal/mol) |
| --- | --- |
| -165 | 1.6 |
| -150 | 0.9 |
| -135 | 0.3 |
| -120 | 0.0 |
| -105 | 0.1 |
| -90 | 0.6 |
| -75 | 1.4 |
| -60 | 2.1 |
| -45 | 2.3 |
| -30 | 1.9 |
| -15 | 1.5 |
| 0 | 1.3 |
| 15 | 1.5 |
| 30 | 1.9 |
| 45 | 2.3 |
| 60 | 2.1 |
| 75 | 1.4 |
| 90 | 0.6 |
| 105 | 0.1 |
| 120 | 0.0 |
| 135 | 0.3 |
| 150 | 0.9 |
| 165 | 1.6 |
| 180 | 1.9 |